# Computed conformers (gas phase, atoms numbered as in the SMILES, hydrogens last, ±0.1 kcal/mol)

## c1cc(S[C@H]2CC[C@H]3CCCC[C@H]3COC2)c2ccnnc2c1

conformer,shape,relative energy (kcal/mol)
1,C2-C3-S4-C5 108°; C3-S4-C5-C6 170°; C7 on C8 axial; C14 on C13 equatorial,0.00
2,C2-C3-S4-C5 -109°; C3-S4-C5-C6 66°; C7 on C8 axial; C14 on C13 equatorial,0.42
3,C2-C3-S4-C5 -67°; C3-S4-C5-C6 174°; C7 on C8 axial; C14 on C13 equatorial,0.53
4,C2-C3-S4-C5 -44°; C3-S4-C5-C6 174°; C7 on C8 axial; C14 on C13 equatorial,0.82
5,C2-C3-S4-C5 -84°; C3-S4-C5-C6 -51°; C7 on C8 axial; C14 on C13 equatorial,1.41

## c1cc(S[C@H]2CC[C@H]3CCCC[C@@H]3COC2)c2ccnnc2c1

conformer,shape,relative energy (kcal/mol)
1,C2-C3-S4-C5 110°; C3-S4-C5-C6 169°; C7 on C8 equatorial; C14 on C13 equatorial,0.00
2,C2-C3-S4-C5 -69°; C3-S4-C5-C6 174°; C7 on C8 equatorial; C14 on C13 equatorial,0.52
3,C2-C3-S4-C5 -83°; C3-S4-C5-C6 -51°; C7 on C8 equatorial; C14 on C13 equatorial,1.44
4,C2-C3-S4-C5 111°; C3-S4-C5-C6 172°; C7 on C8 equatorial; C14 on C13 equatorial,2.66

## c1cc(S[C@H]2CC[C@@H]3CCCC[C@H]3COC2)c2ccnnc2c1

conformer,shape,relative energy (kcal/mol)
1,C2-C3-S4-C5 76°; C3-S4-C5-C6 63°; C7 on C8 equatorial; C14 on C13 equatorial,0.00
2,C2-C3-S4-C5 -105°; C3-S4-C5-C6 71°; C7 on C8 equatorial; C14 on C13 equatorial,0.07
3,C2-C3-S4-C5 -107°; C3-S4-C5-C6 74°; C7 on C8 equatorial; C14 on C13 equatorial,2.19
4,C2-C3-S4-C5 -107°; C3-S4-C5-C6 72°; C7 on C8 equatorial; C14 on C13 equatorial,2.28
5,C2-C3-S4-C5 -89°; C3-S4-C5-C6 -60°; C7 on C8 equatorial; C14 on C13 equatorial,2.44

## c1cc(S[C@H]2CC[C@@H]3CCCC[C@@H]3COC2)c2ccnnc2c1

conformer,shape,relative energy (kcal/mol)
1,C2-C3-S4-C5 -108°; C3-S4-C5-C6 71°; C7 on C8 axial; C14 on C13 equatorial,0.00
2,C2-C3-S4-C5 -71°; C3-S4-C5-C6 -80°; C7 on C8 axial; C14 on C13 equatorial,1.01
3,C2-C3-S4-C5 59°; C3-S4-C5-C6 111°; C7 on C8 axial; C14 on C13 equatorial,1.85
4,C2-C3-S4-C5 -46°; C3-S4-C5-C6 173°,3.15
5,C2-C3-S4-C5 108°; C3-S4-C5-C6 -179°,4.74

## c1cc(S[C@H]2CNC[C@H]3CCNCC[C@H]32)c2nsnc2c1

conformer,shape,relative energy (kcal/mol)
1,C2-C3-S4-C5 -66°; C3-S4-C5-C6 -177°; S4 on C5 equatorial; C10 on C9 equatorial; C14 on C15 axial,0.00
2,C2-C3-S4-C5 129°; C3-S4-C5-C6 -168°; S4 on C5 equatorial; C10 on C9 equatorial; C14 on C15 axial,0.35
3,C2-C3-S4-C5 130°; C3-S4-C5-C6 -173°; S4 on C5 equatorial; C10 on C9 equatorial; C14 on C15 axial,1.78
4,C2-C3-S4-C5 -9°; C3-S4-C5-C6 164°; S4 on C5 equatorial; C10 on C9 equatorial; C14 on C15 axial,2.66
5,C2-C3-S4-C5 -134°; C3-S4-C5-C6 51°,4.69

## c1cc(S[C@H]2CNC[C@H]3CCNCC[C@@H]32)c2nsnc2c1

conformer,shape,relative energy (kcal/mol)
1,C2-C3-S4-C5 -123°; C3-S4-C5-C6 78°; S4 on C5 equatorial; C10 on C9 equatorial; C14 on C15 equatorial,0.00
2,C2-C3-S4-C5 4°; C3-S4-C5-C6 77°; S4 on C5 equatorial; C10 on C9 equatorial; C14 on C15 equatorial,0.09
3,C2-C3-S4-C5 -122°; C3-S4-C5-C6 -104°; S4 on C5 equatorial; C10 on C9 equatorial; C14 on C15 equatorial,0.90
4,C2-C3-S4-C5 -94°; C3-S4-C5-C6 -66°; S4 on C5 equatorial; C10 on C9 equatorial; C14 on C15 equatorial,1.37
5,C2-C3-S4-C5 130°; C3-S4-C5-C6 130°; S4 on C5 equatorial; C10 on C9 equatorial; C14 on C15 equatorial,1.79